Proton affinities (calculated, gas phase, 298.15 K, from a machine-learned potential, ±0.5 kcal/mol)

O=P(O)(O)Oc1ccccc1 (phenyl phosphate):

ion formed,atom,proton affinity (kcal/mol)
OP(O)(=[OH+])Oc1ccccc1,O,203.8
O=P(O)(O)[OH+]c1ccccc1,O,176.1
O=P(O)([OH2+])Oc1ccccc1,O,171.8

NCCNc1cccc(C(N)=O)c1:

ion formed,atom,proton affinity (kcal/mol)
NC(=O)c1cccc(NCC[NH3+])c1,N,228.9
NCC[NH2+]c1cccc(C(N)=O)c1,N,226.5
NCCNc1cccc(C(N)=[OH+])c1,O,225.2